Calculated electron affinities of radicals (gas phase, 298.15 K, ±0.5 kcal/mol)

radical	anion	electron affinity (kcal/mol)
CN(C[NH])C(=O)CBr	CN(C[NH-])C(=O)CBr	41.8
CN(CN)C(=O)[CH]Br	CN(CN)C(=O)[CH-]Br	46.0